Enthalpies of homolysis (calculated, isolated molecules, 298.15 K, ±2 kJ/mol)

**COC(=O)C1CCCCC1Br**

bond: radicals formed | enthalpy of homolysis (kJ/mol)
- C-Br: COC(=O)C1[CH]CCCC1 + [Br] | 303
- C-O: [CH3] + [O]C(=O)C1CCCCC1Br | 371
- C-C: CO[C]=O + BrC1[CH]CCCC1 | 374
- C-H: COC(=O)[C]1CCCCC1Br + [H] | 378
- C-H: COC(=O)C1CCC[CH]C1Br + [H] | 404
- C-H: COC(=O)C1CCCC[C]1Br + [H] | 412
- C-H: COC(=O)C1CC[CH]CC1Br + [H] | 416
- C-H: COC(=O)C1C[CH]CCC1Br + [H] | 416
- C-H: [CH2]OC(=O)C1CCCCC1Br + [H] | 417
- C-H: COC(=O)C1[CH]CCCC1Br + [H] | 419
- C-O: C[O] + O=[C]C1CCCCC1Br | 422

**CC(C)(C)COC(=O)C(N)c1ccccc1**

- C-N: CC(C)(C)COC(=O)[CH]c1ccccc1 + [NH2] | 299
- C-C: CC(C)(C)CO[C]=O + N[CH]c1ccccc1 | 312
- C-H: CC(C)(C)COC(=O)[C](N)c1ccccc1 + [H] | 314
- C-C: CC(C)(C)COC(=O)[CH]N + [c]1ccccc1 | 351
- C-C: [CH3] + C[C](C)COC(=O)C(N)c1ccccc1 | 366
- C-C: C[C](C)C + [CH2]OC(=O)C(N)c1ccccc1 | 373
- C-O: [CH2]C(C)(C)C + NC(C([O])=O)c1ccccc1 | 386
- C-H: CC(C)(C)[CH]OC(=O)C(N)c1ccccc1 + [H] | 418
- C-O: CC(C)(C)C[O] + NC([C]=O)c1ccccc1 | 422
- N-H: CC(C)(C)COC(=O)C([NH])c1ccccc1 + [H] | 425
- C-H: [CH2]C(C)(C)COC(=O)C(N)c1ccccc1 + [H] | 430
- C-H: CC(C)(C)COC(=O)C(N)c1c[c]ccc1 + [H] | 471
- C-H: CC(C)(C)COC(=O)C(N)c1cc[c]cc1 + [H] | 473
- C-H: CC(C)(C)COC(=O)C(N)c1[c]cccc1 + [H] | 473

**CC1(c2ccco2)OCCO1**

- C-C: [CH3] + c1coc([C]2OCCO2)c1 | 335
- C-H: CC1(c2ccco2)O[CH]CO1 + [H] | 400
- C-H: [CH2]C1(c2ccco2)OCCO1 + [H] | 438
- C-C: C[C]1OCCO1 + [c]1ccco1 | 444
- C-H: CC1(c2cc[c]o2)OCCO1 + [H] | 501
- C-H: CC1(c2c[c]co2)OCCO1 + [H] | 501
- C-H: CC1(c2[c]cco2)OCCO1 + [H] | 504

**COCCOC=COC(F)(F)F**

- C-O: [CH2]COC + [O]C=COC(F)(F)F | 254
- C-O: COCCOC=C[O] + F[C](F)F | 299
- C-O: [CH3] + [O]CCOC=COC(F)(F)F | 354
- C-C: [CH2]OC + [CH2]OC=COC(F)(F)F | 356
- C-O: C[O] + [CH2]COC=COC(F)(F)F | 359
- C-H: CO[CH]COC=COC(F)(F)F + [H] | 396
- C-H: [CH2]OCCOC=COC(F)(F)F + [H] | 405
- C-H: COC[CH]OC=COC(F)(F)F + [H] | 406
- C-O: COCC[O] + [CH]=COC(F)(F)F | 418
- C-O: [CH]=COCCOC + [O]C(F)(F)F | 448
- C-H: COCCO[C]=COC(F)(F)F + [H] | 464
- C-H: COCCOC=[C]OC(F)(F)F + [H] | 473
- C-F: COCCOC=CO[C](F)F + [F] | 536

**CC(C)C1CCN(C(F)(F)F)C1**

- C-C: C[CH]C + FC(F)(F)N1C[CH]CC1 | 360
- C-C: [CH3] + C[CH]C1CCN(C(F)(F)F)C1 | 371
- C-H: CC(C)C1[CH]N(C(F)(F)F)CC1 + [H] | 392
- C-H: CC(C)C1C[CH]N(C(F)(F)F)C1 + [H] | 394
- C-N: CC(C)C1CC[N]C1 + F[C](F)F | 398
- C-H: CC(C)[C]1CCN(C(F)(F)F)C1 + [H] | 404
- C-H: C[C](C)C1CCN(C(F)(F)F)C1 + [H] | 410
- C-H: CC(C)C1[CH]CN(C(F)(F)F)C1 + [H] | 411
- C-H: [CH2]C(C)C1CCN(C(F)(F)F)C1 + [H] | 427
- C-F: CC(C)C1CCN([C](F)F)C1 + [F] | 522

**CC(=O)CNS(=O)(=O)c1cccc(C(N)=O)c1**

- N-S: CC(=O)C[NH] + NC(=O)c1cccc([S](=O)=O)c1 | 317
- C-C: C[C]=O + [CH2]NS(=O)(=O)c1cccc(C(N)=O)c1 | 336
- C-H: CC(=O)[CH]NS(=O)(=O)c1cccc(C(N)=O)c1 + [H] | 350
- C-N: [CH2]C(C)=O + [NH]S(=O)(=O)c1cccc(C(N)=O)c1 | 358
- C-S: CC(=O)CN[S](=O)=O + NC(=O)c1c[c]ccc1 | 361
- C-C: [CH3] + NC(=O)c1cccc(S(=O)(=O)NC[C]=O)c1 | 366
- C-H: [CH2]C(=O)CNS(=O)(=O)c1cccc(C(N)=O)c1 + [H] | 400
- C-N: CC(=O)CNS(=O)(=O)c1cccc([C]=O)c1 + [NH2] | 415
- C-C: CC(=O)CNS(=O)(=O)c1c[c]ccc1 + N[C]=O | 423
- N-H: CC(=O)C[N]S(=O)(=O)c1cccc(C(N)=O)c1 + [H] | 429
- N-H: CC(=O)CNS(=O)(=O)c1cccc(C([NH])=O)c1 + [H] | 463
- C-H: CC(=O)CNS(=O)(=O)c1cc[c]c(C(N)=O)c1 + [H] | 464
- C-H: CC(=O)CNS(=O)(=O)c1[c]c(C(N)=O)ccc1 + [H] | 466
- C-H: CC(=O)CNS(=O)(=O)c1c[c]cc(C(N)=O)c1 + [H] | 474
- C-H: CC(=O)CNS(=O)(=O)c1[c]ccc(C(N)=O)c1 + [H] | 481

**CN(C)CS(=O)(=O)NCc1ccccc1**

- C-S: [CH2]N(C)C + O=[S](=O)NCc1ccccc1 | 275
- N-S: CN(C)C[S](=O)=O + [NH]Cc1ccccc1 | 280
- C-N: CN(C)CS([NH])(=O)=O + [CH2]c1ccccc1 | 325
- C-N: [CH3] + C[N]CS(=O)(=O)NCc1ccccc1 | 336
- C-N: C[N]C + [CH2]S(=O)(=O)NCc1ccccc1 | 341
- C-H: CN(C)CS(=O)(=O)N[CH]c1ccccc1 + [H] | 352
- C-H: CN(C)[CH]S(=O)(=O)NCc1ccccc1 + [H] | 382
- C-H: [CH2]N(C)CS(=O)(=O)NCc1ccccc1 + [H] | 386
- C-C: [CH2]NS(=O)(=O)CN(C)C + [c]1ccccc1 | 410
- N-H: CN(C)CS(=O)(=O)[N]Cc1ccccc1 + [H] | 425
- C-H: CN(C)CS(=O)(=O)NCc1c[c]ccc1 + [H] | 472
- C-H: CN(C)CS(=O)(=O)NCc1[c]cccc1 + [H] | 473
- C-H: CN(C)CS(=O)(=O)NCc1cc[c]cc1 + [H] | 473